Computed deprotonation enthalpies (gas phase, 298.15 K, from a machine-learned potential, ±2 kJ/mol)

C=CC1CCNCC1

| ion formed | atom | deprotonation enthalpy (kJ/mol) |
| --- | --- | --- |
| C=CC1CC[N-]CC1 | N | 1626 |

C=CN1CCC(C(C)=O)CC1

| ion formed | atom | deprotonation enthalpy (kJ/mol) |
| --- | --- | --- |
| C=CN1CCC(C([CH2-])=O)CC1 | C | 1515 |
| C=CN1CC[C-](C(C)=O)CC1 | C | 1518 |

C=CN1CCC(C(N)=O)CC1

| ion formed | atom | deprotonation enthalpy (kJ/mol) |
| --- | --- | --- |
| C=CN1CCC(C([NH-])=O)CC1 | N | 1485 |
| C=CN1CC[C-](C(N)=O)CC1 | C | 1548 |